Electron affinities of radicals, computed (gas phase, 298.15 K, ±1.9 kJ/mol)

radical: anion, electron affinity (kJ/mol)
- [CH2]S(=O)(=O)C=CC=C=O: [CH2-]S(=O)(=O)C=CC=C=O, 233.4
- N#C[CH]C=CC=C=O: N#C[CH-]C=CC=C=O, 166.2
- [NH]C(=O)C=CC=C=O: [NH-]C(=O)C=CC=C=O, 299.7